**Conformers, calculated (isolated molecules, atoms numbered as in the SMILES, hydrogens last, ±0.4 kJ/mol)**

C=CCC/C(Cl)=N\O

| conformer | shape | energy above the lowest (kJ/mol) |
| --- | --- | --- |
| 1 | C1-C2-C3-C4 116°; C2-C3-C4-C5 -60°; C3-C4-C5-Cl6 -69°; C5-N7-O8-H16 180° | 0.0 |
| 2 | C1-C2-C3-C4 -119°; C2-C3-C4-C5 -178°; C3-C4-C5-Cl6 -86°; C5-N7-O8-H16 179° | 1.1 |
| 3 | C1-C2-C3-C4 6°; C2-C3-C4-C5 66°; C3-C4-C5-Cl6 55°; C5-N7-O8-H16 -180° | 1.1 |
| 4 | C1-C2-C3-C4 -115°; C2-C3-C4-C5 -177°; C3-C4-C5-Cl6 83°; C5-N7-O8-H16 -179° | 1.2 |
| 5 | C1-C2-C3-C4 -121°; C2-C3-C4-C5 -64°; C3-C4-C5-Cl6 -70°; C5-N7-O8-H16 179° | 1.9 |

16
C=CCC/C(Cl)=N\O conformer 1, 0.0 kJ/mol
C -0.3218 -1.9598 -1.1452
C -0.9455 -0.9822 -0.4907
C -0.6860 -0.6407 0.9427
C -0.1028 0.7716 1.1013
C 1.1972 0.9149 0.3821
Cl 2.5327 0.0337 1.0371
N 1.4612 1.5804 -0.6693
O 0.3197 2.2476 -1.1427
H 0.4124 -2.5826 -0.6510
H -0.5257 -2.1605 -2.1867
H -1.6642 -0.3619 -1.0157
H -0.0027 -1.3707 1.3774
H -1.6152 -0.6803 1.5141
H -0.7929 1.5135 0.7065
H 0.0663 0.9814 2.1575
H 0.6672 2.6956 -1.9172

16
C=CCC/C(Cl)=N\O conformer 2, 1.1 kJ/mol
C -0.8235 2.2068 1.7280
C -0.9510 1.3913 0.6831
C -0.3143 0.0418 0.5851
C 0.6519 -0.0349 -0.6057
C 1.2494 -1.3975 -0.7189
Cl 2.6666 -1.7097 0.2160
N 0.8127 -2.3897 -1.3867
O -0.3600 -2.0347 -2.0759
H -0.2416 1.9192 2.5939
H -1.2986 3.1767 1.7474
H -1.5402 1.7097 -0.1708
H -1.0801 -0.7254 0.4521
H 0.2229 -0.1832 1.5076
H 1.4506 0.6941 -0.4821
H 0.1192 0.1831 -1.5300
H -0.5640 -2.8476 -2.5431

16
C=CCC/C(Cl)=N\O conformer 3, 1.1 kJ/mol
C -0.1850 -1.2186 1.4459
C 0.0900 0.0476 1.7562
C 0.5816 1.1052 0.8140
C 0.6355 0.6994 -0.6561
C -0.7062 0.4436 -1.2653
Cl -1.8701 1.7153 -1.1350
N -1.1124 -0.5719 -1.9164
O -0.1136 -1.5577 -1.9940
H -0.0788 -1.6094 0.4432
H -0.5306 -1.9044 2.2058
H -0.0401 0.3712 2.7829
H 1.5868 1.4081 1.1172
H -0.0407 1.9952 0.9232
H 1.0970 1.5077 -1.2265
H 1.2443 -0.1910 -0.7927
H -0.5576 -2.2403 -2.5022

16
C=CCC/C(Cl)=N\O conformer 4, 1.2 kJ/mol
C 1.9734 -1.4284 1.3200
C 0.6678 -1.4219 1.0589
C 0.0554 -0.7935 -0.1522
C -0.8491 0.3869 0.2297
C -1.5140 0.9619 -0.9760
Cl -2.9532 0.1764 -1.5198
N -1.1279 1.9379 -1.6963
O 0.0667 2.4785 -1.1912
H 2.3666 -1.8888 2.2145
H 2.6816 -0.9754 0.6388
H -0.0169 -1.8829 1.7635
H -0.5412 -1.5312 -0.6938
H 0.8375 -0.4422 -0.8258
H -1.6172 0.0571 0.9283
H -0.2559 1.1652 0.7045
H 0.2263 3.2004 -1.8031

FC(F)(F)Oc1ncco1

| conformer | shape | energy above the lowest (kJ/mol) |
| --- | --- | --- |
| 1 | F1-C2-O5-C6 -180°; C2-O5-C6-N7 0° | 0.0 |
| 2 | F1-C2-O5-C6 180°; C2-O5-C6-N7 179° | 7.8 |

12
FC(F)(F)Oc1ncco1 conformer 1, 0.0 kJ/mol
F 2.5785 1.3532 -1.7386
C 1.7298 0.4318 -1.3304
F 1.0560 -0.0218 -2.3707
F 2.4060 -0.5651 -0.7903
O 0.9121 1.0491 -0.4194
C -0.0542 0.3081 0.1530
N -0.3552 -0.9252 -0.0132
C -1.4394 -1.0907 0.8557
C -1.6976 0.0746 1.4766
O -0.7882 1.0068 1.0200
H -1.9378 -2.0363 0.9564
H -2.4101 0.4156 2.2010

12
FC(F)(F)Oc1ncco1 conformer 2, 7.8 kJ/mol
F -2.8566 1.5115 0.9962
C -1.5813 1.2970 0.7580
F -1.1308 2.2416 -0.0532
F -0.9120 1.3718 1.8983
O -1.4987 0.0550 0.1960
C -0.2955 -0.4387 -0.1588
N -0.1276 -1.5961 -0.6783
C 1.2558 -1.6468 -0.8673
C 1.8131 -0.4993 -0.4392
O 0.7966 0.3089 0.0321
H 1.7317 -2.5077 -1.2979
H 2.8052 -0.0972 -0.3858

CO[C@H](O)[C@H](OB(O)c1c[nH]nc1N(C)C)S(C)(=O)=O

| conformer | shape | energy above the lowest (kJ/mol) |
| --- | --- | --- |
| 1 | C1-O2-C3-O4 -61°; O2-C3-O4-H25 -62°; O2-C3-C5-O6 50°; C3-C5-O6-B7 -47°; C5-O6-B7-O8 -71°; hydrogen bond O8-H···O20 1.85 Å | 0.0 |
| 2 | C1-O2-C3-O4 -68°; O2-C3-O4-H25 100°; O2-C3-C5-O6 61°; C3-C5-O6-B7 144°; C5-O6-B7-O8 26°; hydrogen bond O8-H···O20 1.90 Å | 27.2 |
| 3 | C1-O2-C3-O4 43°; O2-C3-O4-H25 -87°; O2-C3-C5-O6 70°; C3-C5-O6-B7 147°; C5-O6-B7-O8 23°; hydrogen bond O4-H···O6 2.23 Å; hydrogen bond O8-H···O20 1.86 Å | 29.0 |
| 4 | C1-O2-C3-O4 -146°; O2-C3-O4-H25 56°; O2-C3-C5-O6 -62°; C3-C5-O6-B7 152°; C5-O6-B7-O8 -16° | 42.4 |
| 5 | C1-O2-C3-O4 -67°; O2-C3-O4-H25 -88°; O2-C3-C5-O6 -80°; C3-C5-O6-B7 -59°; C5-O6-B7-O8 -147°; hydrogen bond O4-H···O20 2.10 Å | 48.2 |

CO[C@H](O)[C@@H](OB(O)c1c[nH]nc1N(C)C)S(C)(=O)=O

| conformer | shape | energy above the lowest (kJ/mol) |
| --- | --- | --- |
| 1 | C1-O2-C3-O4 -66°; O2-C3-O4-H25 -71°; O2-C3-C5-O6 -63°; C3-C5-O6-B7 -126°; C5-O6-B7-O8 6°; hydrogen bond O4-H···O20 1.95 Å | 0.0 |
| 2 | C1-O2-C3-O4 -64°; O2-C3-O4-H25 -80°; O2-C3-C5-O6 75°; C3-C5-O6-B7 -129°; C5-O6-B7-O8 -7°; hydrogen bond O4-H···O6 2.18 Å | 14.0 |
| 3 | C1-O2-C3-O4 -61°; O2-C3-O4-H25 -88°; O2-C3-C5-O6 81°; C3-C5-O6-B7 -93°; C5-O6-B7-O8 28°; hydrogen bond O4-H···O6 2.19 Å; hydrogen bond O8-H···O2 1.84 Å | 15.8 |

OCCC(F)(F)[C@H]1CCNC1

| conformer | shape | energy above the lowest (kJ/mol) |
| --- | --- | --- |
| 1 | H12-O1-C2-C3 27°; O1-C2-C3-C4 -90°; C2-C3-C4-F5 -172°; C3-C4-C7-C8 -71°; hydrogen bond O1-H···N10 1.87 Å | 0.0 |
| 2 | H12-O1-C2-C3 -61°; O1-C2-C3-C4 78°; C2-C3-C4-F5 63°; C3-C4-C7-C8 -64° | 6.6 |
| 3 | H12-O1-C2-C3 -61°; O1-C2-C3-C4 78°; C2-C3-C4-F5 63°; C3-C4-C7-C8 69° | 7.7 |
| 4 | H12-O1-C2-C3 -62°; O1-C2-C3-C4 78°; C2-C3-C4-F5 63°; C3-C4-C7-C8 70° | 9.0 |
| 5 | H12-O1-C2-C3 179°; O1-C2-C3-C4 -79°; C2-C3-C4-F5 -64°; C3-C4-C7-C8 65° | 10.2 |

Cc1ccc(C[C@H](Br)C=O)cc1

| conformer | shape | energy above the lowest (kJ/mol) |
| --- | --- | --- |
| 1 | C4-C5-C6-C7 -93°; C5-C6-C7-Br8 -165°; C6-C7-C9-O10 10° | 0.0 |
| 2 | C4-C5-C6-C7 -80°; C5-C6-C7-Br8 -68°; C6-C7-C9-O10 -3° | 1.3 |
| 3 | C4-C5-C6-C7 83°; C5-C6-C7-Br8 -177°; C6-C7-C9-O10 -125° | 1.9 |
| 4 | C4-C5-C6-C7 -79°; C5-C6-C7-Br8 -65°; C6-C7-C9-O10 -112° | 2.9 |
| 5 | C4-C5-C6-C7 -91°; C5-C6-C7-Br8 69°; C6-C7-C9-O10 -97° | 4.2 |